Geometry (computed, isolated molecules, Å, at the energy minimum)

CC(=O)Nc1c(C)cn(P(C)C)c1S(N)(=O)=O, C9H16N3O3PS:

33
CC(=O)Nc1c(C)cn(P(C)C)c1S(N)(=O)=O C9H16N3O3PS
H -2.521 2.230 -2.014
C -1.109 1.447 0.183
C -1.329 0.779 -0.997
H -1.183 -1.941 -2.171
C -0.539 -0.397 -0.934
P 0.607 1.312 2.420
O 1.026 -1.599 2.350
H -1.582 1.102 3.488
O 0.924 -2.816 0.184
H 1.047 -3.771 -2.758
N -0.221 0.747 0.970
O 1.841 -1.101 -2.193
H 2.820 -1.049 -0.399
H 2.957 -0.357 1.146
H -1.675 1.105 -3.079
H -0.162 -3.065 -3.843
N -0.403 -1.343 -1.964
H 0.617 3.544 3.227
S 1.175 -1.629 0.929
H -0.525 -0.304 3.796
H -1.512 2.389 0.507
C 0.804 -2.902 -3.370
C 0.114 -0.404 0.282
C 0.815 -1.700 -2.468
H -0.906 3.276 2.374
C 0.167 3.085 2.346
C -0.566 0.779 3.712
H -3.102 0.578 -2.194
H -0.250 1.217 4.660
N 2.700 -1.173 0.604
H 1.573 -2.784 -4.126
H 0.604 3.551 1.464
C -2.205 1.195 -2.131

Rotational constants (GHz): 0.596, 0.335, 0.247

C=C[C@H](N/C=C\[C@H]1CO1)c1ccc([N+](=O)[O-])cc1, C13H14N2O3:

32
C=C[C@H](N/C=C\[C@H]1CO1)c1ccc([N+](=O)[O-])cc1 C13H14N2O3
H -3.185 -2.117 -0.905
C -1.421 -1.270 -0.213
C 0.373 3.479 -1.117
H -0.699 -5.427 -1.150
N -0.120 -1.310 0.269
H -2.711 -4.400 -0.104
H -0.348 4.424 0.658
C 2.065 -0.540 2.842
O -0.711 -4.074 0.488
H -0.312 -0.046 1.964
H 2.466 -0.604 0.778
H -0.021 -3.749 -1.495
C 0.327 -0.187 1.082
C 0.729 1.122 -1.046
H 1.081 2.350 -2.787
H -1.793 -0.274 -0.416
C 0.764 2.313 -1.757
H 1.012 0.195 -1.523
C -1.870 -3.747 -0.305
C -0.689 -4.372 -0.913
H 3.085 -0.732 3.142
C -0.075 2.293 0.899
H 0.115 -2.210 0.667
H -0.401 2.281 1.930
O 0.045 5.754 -1.280
C 0.312 1.103 0.286
C -0.048 3.493 0.203
N 0.402 4.742 -1.864
C -2.209 -2.322 -0.490
O 0.782 4.705 -3.025
C 1.725 -0.466 1.557
H 1.331 -0.406 3.625

Rotational constants (GHz): 0.820, 0.184, 0.164